One bond to hydrogen stretched or pressed: computed positions (Å) and forces (kcal/mol/Å, ±0.2); atoms in the order of the SMILES, hydrogens last

| molecule | bond | relaxed length (Å) | length (Å) | force on H, away from its neighbour (kcal/mol/Å) | energy above the relaxed shape (kcal/mol) |
| --- | --- | --- | --- | --- | --- |
| C=C(C)CSSCCO | C3–H13 | 1.092 | 1.418 | -101.8 | 22.5 |
| CC(=O)C/C=C/C(=O)OCCC(C)=O | C10–H23 | 1.086 | 0.956 | 149.4 | 8.5 |

**C=C(C)CSSCCO**

{"atoms": ["C", "C", "C", "C", "S", "S", "C", "C", "O", "H", "H", "H", "H", "H", "H", "H", "H", "H", "H", "H", "H"],
 "positions": [[-1.188, 1.769, -1.257], [-0.356, 1.788, -0.212], [1.124, 1.978, -0.353], [-0.881, 1.601, 1.175], [-0.382, 0.016, 1.94], [-1.388, -1.348, 0.817], [-0.2, -1.778, -0.493], [1.013, -2.507, 0.045], [0.671, -3.714, 0.693], [-0.823, 1.898, -2.267], [-2.251, 1.626, -1.122], [1.445, 2.885, 0.163], [1.826, 0.896, 0.237], [1.415, 2.055, -1.399], [-1.967, 1.659, 1.204], [-0.469, 2.347, 1.859], [-0.768, -2.428, -1.162], [0.076, -0.872, -1.029], [1.666, -2.779, -0.783], [1.57, -1.843, 0.713], [0.023, -3.495, 1.37]],
 "forces": [[0.9, -0.3, -1.8], [6.5, -4.9, 4.5], [36.7, -61.5, 32.3], [0.2, -0.4, 0.8], [-1.5, -0.2, 0.3], [0.1, 0.2, 0.2], [-0.6, 0.6, -0.6], [0.5, -0.4, -0.2], [-0.3, 0.1, 0.1], [0.0, -0.5, 0.0], [0.3, 0.8, 0.2], [3.6, -5.7, 3.5], [-50.5, 77.7, -42.2], [3.0, -5.2, 2.3], [0.4, -0.1, 0.0], [0.1, 0.0, -0.2], [0.2, 0.0, 0.4], [0.2, -0.3, 0.2], [-0.1, 0.1, 0.1], [0.0, 0.1, 0.2], [0.3, -0.1, -0.1]]}

**CC(=O)C/C=C/C(=O)OCCC(C)=O**

{"atoms": ["C", "C", "O", "C", "C", "C", "C", "O", "O", "C", "C", "C", "C", "O", "H", "H", "H", "H", "H", "H", "H", "H", "H", "H", "H", "H", "H", "H"],
 "positions": [[-2.318, 5.015, -0.139], [-1.787, 3.625, 0.098], [-2.51, 2.69, 0.35], [-0.277, 3.469, 0.014], [0.174, 2.061, 0.197], [0.958, 1.423, -0.673], [1.408, 0.027, -0.51], [2.051, -0.563, -1.347], [1.026, -0.517, 0.657], [1.415, -1.887, 0.855], [0.484, -2.815, 0.108], [0.777, -4.268, 0.406], [-0.066, -5.283, -0.317], [1.647, -4.59, 1.185], [-3.401, 5.015, -0.067], [-1.897, 5.703, 0.595], [-2.012, 5.369, -1.124], [0.068, 3.877, -0.938], [0.151, 4.11, 0.792], [-0.168, 1.543, 1.083], [1.306, 1.895, -1.582], [1.348, -2.046, 1.927], [2.32, -2.008, 0.573], [0.567, -2.653, -0.969], [-0.555, -2.608, 0.378], [0.087, -5.189, -1.393], [-1.123, -5.098, -0.125], [0.202, -6.284, 0.007]],
 "forces": [[0.3, 0.2, -0.2], [0.7, 1.1, -0.1], [-0.8, -1.0, 0.3], [-0.1, 0.2, -0.3], [-0.4, 0.3, 1.0], [0.6, -0.5, -0.5], [-0.1, -0.5, 0.7], [0.0, -0.4, 0.5], [-1.7, 2.9, -0.3], [-135.5, 16.9, 43.2], [-2.3, -0.6, 0.6], [-0.3, 0.6, -0.4], [0.3, -0.8, -0.2], [0.4, 0.1, 0.4], [0.0, -0.1, 0.1], [-0.1, -0.2, -0.1], [-0.2, -0.1, 0.2], [0.0, 0.0, 0.1], [0.1, 0.0, 0.1], [0.1, 0.0, -0.3], [0.0, 0.0, -0.1], [-1.9, -0.1, 0.1], [141.4, -18.5, -44.6], [0.2, 0.1, 0.3], [-0.2, -0.2, -0.3], [0.1, 0.0, 0.2], [-0.4, 0.1, 0.1], [-0.1, 0.4, -0.2]]}